Computed enthalpies of isomers (gas phase, 298.15 K)

**C13H15NO (±0.7 kcal/mol)**

| isomer | relative enthalpy (kcal/mol) |
| --- | --- |
| C=CC/N=C/C=C/c1ccc(OC)cc1 | 53.2 |
| C#CCCC(=N)OCc1ccc(C)cc1 | 51.5 |
| CC#CCOC(=N)CCc1ccccc1 | 50.9 |
| OCC/C=C/C=C/C=C/c1ccncc1 | 42.7 |
| O=C(/C=C/C1CCC1)Cc1ccncc1 | 41.9 |
| NC(=O)/C=C\[C@H]1C[C@@H]1Cc1ccccc1 | 22.5 |
| CC(=O)N[C@H]1C=C(c2ccc(C)cc2)C1 | 22.4 |
| C=C(C)[C@H]1CC[C@@H](c2ccncc2)C1=O | 21.1 |
| N#Cc1ccc([C@H]2CC[C@@H](CO)C2)cc1 | 12.5 |
| CC(C)c1coc(Cc2ccccc2)n1 | 9.1 |
| CC(=O)CCCCc1ccc(C#N)cc1 | 8.4 |
| COc1ccc2ccc(C(C)C)cc2n1 | 0.0 |

**C8H15NO (±0.2 kcal/mol)**

| isomer | relative enthalpy (kcal/mol) |
| --- | --- |
| CO[C@H]1C[C@@H]2CNCC[C@H]21 | 9.1 |
| CO[C@H]1C[C@H]2CNCC[C@@H]21 | 6.3 |
| CO[C@H]1C[C@@H]2CNCC[C@@H]21 | 1.2 |
| CO[C@H]1C[C@H]2CNCC[C@H]21 | 0.0 |

**C5H6FNO (±0.18 kcal/mol)**

| isomer | relative enthalpy (kcal/mol) |
| --- | --- |
| N#C/C=C\OCCF | 0.8 |
| N#C/C=C/OCCF | 0.0 |

**C7H11NO4 (±0.2 kcal/mol)**

| isomer | relative enthalpy (kcal/mol) |
| --- | --- |
| CC(=O)CN[C@H](C(=O)O)[C@H]1CO1 | 0.1 |
| CC(=O)CN[C@H](C(=O)O)[C@@H]1CO1 | 0.0 |